Tautomers, calculated (isolated molecules, 298.15 K, machine-learned potential, ±0.4 kcal/mol)

| tautomer A | tautomer B | ΔH (A to B) (kcal/mol) | ΔG (A to B) (kcal/mol) |
| --- | --- | --- | --- |
| C=Cc1ccc(=N)[nH]n1 | C=Cc1ccc(N)nn1 | -6.6 | -6.7 |
| CC=C1C=CC(=N)N=N1 | C=Cc1ccc(N)nn1 | -21.5 | -21.3 |
| N#Cc1nnc[nH]1 | N#Cc1ncn[nH]1 | -5.4 | -5.3 |
| N#Cc1nc[nH]n1 | N#Cc1ncn[nH]1 | 1.2 | 1.2 |
| CC1=CC(C)C(=O)C=C1 | Cc1ccc(O)c(C)c1 | -18.8 | -19.1 |
| O=c1ccc(F)n[nH]1 | Oc1ccc(F)nn1 | 4.5 | 4.7 |